Conformers (computed, gas phase, atoms numbered as in the SMILES, hydrogens last, ±0.4 kJ/mol):

**C=C/C(CBr)=N\O**

| conformer | shape | relative energy (kJ/mol) |
| --- | --- | --- |
| 1 | C1-C2-C3-C4 2°; C2-C3-C4-Br5 -74°; C3-N6-O7-H13 180° | 0.0 |
| 2 | C1-C2-C3-C4 -175°; C2-C3-C4-Br5 -68°; C3-N6-O7-H13 179° | 9.6 |

13
C=C/C(CBr)=N\O conformer 1, 0.0 kJ/mol
C -1.6438 -0.8104 0.7063
C -0.3133 -0.6884 0.7614
C 0.4504 0.2196 -0.0897
C -0.2134 1.1197 -1.0743
Br -0.8536 0.1339 -2.6350
N 1.7309 0.3540 -0.0555
O 2.3270 -0.4869 0.8827
H -2.2472 -0.2598 -0.0012
H -2.1587 -1.4907 1.3680
H 0.2574 -1.2730 1.4661
H -1.0878 1.6095 -0.6596
H 0.4952 1.8472 -1.4494
H 3.2571 -0.2749 0.7803

13
C=C/C(CBr)=N\O conformer 2, 9.6 kJ/mol
C 1.4024 0.2201 1.4798
C 0.4495 0.6571 0.6461
C -0.2689 -0.0787 -0.3962
C -1.2105 0.7038 -1.2521
Br -2.7467 1.3126 -0.2102
N -0.2240 -1.3232 -0.7201
O 0.6626 -2.0606 0.0564
H 1.8345 0.9135 2.1870
H 1.7617 -0.7930 1.4770
H 0.1432 1.6937 0.7229
H -0.7517 1.6087 -1.6376
H -1.6023 0.0915 -2.0542
H 0.5504 -2.9454 -0.2988

**CCO[C@]1(C#CB(O)O)CCCC[C@H]1P(C)C**

| conformer | shape | relative energy (kJ/mol) |
| --- | --- | --- |
| 1 | C1-C2-O3-C4 69°; C2-O3-C4-C5 27°; C6-B7-O8-H23 0°; C6-B7-O9-H24 1°; C13-C14-P15-C16 -136°; O3 on C4 axial; C5 on C4 equatorial; P15 on C14 axial | 0.0 |
| 2 | C1-C2-O3-C4 -175°; C2-O3-C4-C5 60°; C6-B7-O8-H23 180°; C6-B7-O9-H24 0°; C13-C14-P15-C16 -52° | 1.5 |
| 3 | C1-C2-O3-C4 167°; C2-O3-C4-C5 -61°; C6-B7-O8-H23 1°; C6-B7-O9-H24 0°; C13-C14-P15-C16 -75°; O3 on C4 axial; C5 on C4 equatorial; P15 on C14 axial | 3.8 |
| 4 | C1-C2-O3-C4 -169°; C2-O3-C4-C5 61°; C6-B7-O8-H23 180°; C6-B7-O9-H24 -180°; C13-C14-P15-C16 -77°; O3 on C4 axial; C5 on C4 equatorial; P15 on C14 axial | 18.3 |
| 5 | C1-C2-O3-C4 -176°; C2-O3-C4-C5 61°; C6-B7-O8-H23 0°; C6-B7-O9-H24 0°; C13-C14-P15-C16 60° | 18.9 |

**CCO[C@]1(C#CB(O)O)CCCC[C@@H]1P(C)C**

| conformer | shape | relative energy (kJ/mol) |
| --- | --- | --- |
| 1 | C1-C2-O3-C4 -169°; C2-O3-C4-C5 62°; C6-B7-O8-H23 0°; C6-B7-O9-H24 0°; C13-C14-P15-C16 -35°; O3 on C4 axial; C5 on C4 equatorial; P15 on C14 equatorial | 0.0 |
| 2 | C1-C2-O3-C4 -173°; C2-O3-C4-C5 58°; C6-B7-O8-H23 -180°; C6-B7-O9-H24 0°; C13-C14-P15-C16 136°; O3 on C4 axial; C5 on C4 equatorial; P15 on C14 equatorial | 8.0 |
| 3 | C1-C2-O3-C4 -171°; C2-O3-C4-C5 59°; C6-B7-O8-H23 0°; C6-B7-O9-H24 -1°; C13-C14-P15-C16 -107°; O3 on C4 axial; C5 on C4 equatorial; P15 on C14 equatorial | 14.2 |
| 4 | C1-C2-O3-C4 162°; C2-O3-C4-C5 -58°; C6-B7-O8-H23 1°; C6-B7-O9-H24 0°; C13-C14-P15-C16 140°; O3 on C4 axial; C5 on C4 equatorial; P15 on C14 equatorial | 17.6 |
| 5 | C1-C2-O3-C4 178°; C2-O3-C4-C5 -45°; C6-B7-O8-H23 -180°; C6-B7-O9-H24 180°; C13-C14-P15-C16 49°; O3 on C4 equatorial; C5 on C4 axial; P15 on C14 axial | 19.9 |

**OCc1c[nH]c(F)n1**

| conformer | shape | relative energy (kJ/mol) |
| --- | --- | --- |
| 1 | H9-O1-C2-C3 -49°; O1-C2-C3-C4 -121° | 0.0 |
| 2 | H9-O1-C2-C3 179°; O1-C2-C3-C4 0° | 5.1 |

13
OCc1c[nH]c(F)n1 conformer 1, 0.0 kJ/mol
O 1.0440 -2.1710 0.8957
C 1.0518 -0.7833 1.1856
C 0.1903 -0.0205 0.2428
C 0.5009 0.9970 -0.6062
N -0.6847 1.3130 -1.2536
C -1.6048 0.4620 -0.7583
F -2.8436 0.5185 -1.1959
N -1.1572 -0.3527 0.1345
H 0.1222 -2.4289 0.8100
H 2.0834 -0.4486 1.1026
H 0.7161 -0.6080 2.2114
H 1.4203 1.5118 -0.8118
H -0.8388 2.0108 -1.9569

13
OCc1c[nH]c(F)n1 conformer 2, 5.1 kJ/mol
O -1.6982 -1.6297 0.3783
C -1.6263 -0.2132 0.3399
C -0.2190 0.1583 0.0410
C 0.8466 -0.6625 -0.1616
N 1.9175 0.1894 -0.4008
C 1.4137 1.4361 -0.3232
F 2.2059 2.4717 -0.5080
N 0.1518 1.4925 -0.0635
H -2.5983 -1.8777 0.5897
H -1.9216 0.2248 1.2970
H -2.2818 0.1965 -0.4332
H 0.9394 -1.7309 -0.1618
H 2.8702 -0.0551 -0.5938